Calculated conformers of C/N=C(\C[S@](C)=O)SC (isolated molecules, atoms numbered as in the SMILES, hydrogens last, from a machine-learned potential, ±0.4 kJ/mol)

conformer	shape	energy above the lowest (kJ/mol)
1	N2-C3-C4-S5 -69°; C3-C4-S5-C6 -70°; N2-C3-S8-C9 1°	0.0
2	N2-C3-C4-S5 77°; C3-C4-S5-C6 51°; N2-C3-S8-C9 -1°	0.7
3	N2-C3-C4-S5 83°; C3-C4-S5-C6 61°; N2-C3-S8-C9 -1°	2.4
4	N2-C3-C4-S5 -93°; C3-C4-S5-C6 -177°; N2-C3-S8-C9 3°	3.2
5	N2-C3-C4-S5 118°; C3-C4-S5-C6 -57°; N2-C3-S8-C9 1°	4.6